# Bonds broken and formed, computed (isolated molecules, 298.15 K, bond dissociation enthalpies in kcal/mol, from a machine-learned potential, ±0.5 kcal/mol)

CC(C)C(C)N=O + hydrogen chloride (Cl) -> CC(C)C(CCl)N=O + hydrogen ([H][H]); broken C-H in CC(C)C(C)N=O 99.3, Cl-H in hydrogen chloride (Cl) 103.0; formed C-Cl in CC(C)C(CCl)N=O 80.4, H-H in hydrogen ([H][H]) 104.1; ΔH 202.3 - 184.5 = 17.8 kcal/mol

CSc1ncccc1N + hydrogen sulfide (S) -> CSc1ncccc1S + ammonia (N); broken C-N in CSc1ncccc1N 105.5, S-H in hydrogen sulfide (S) 90.9; formed C-S in CSc1ncccc1S 89.1, N-H in ammonia (N) 107.2; ΔH 196.4 - 196.3 = 0.1 kcal/mol

CCCC=NCF + ammonia (N) -> NF + CCCC=NC; broken F-C in CCCC=NCF 105.3, N-H in ammonia (N) 107.2; formed F-N in NF 69.7, C-H in CCCC=NC 89.1; ΔH 212.5 - 158.8 = 53.7 kcal/mol

bromomethane (CBr) + hydrogen sulfide (S) -> methanethiol (CS) + hydrogen bromide (Br); broken C-Br in bromomethane (CBr) 70.2, S-H in hydrogen sulfide (S) 90.9; formed C-S in methanethiol (CS) 74.4, Br-H in hydrogen bromide (Br) 87.2; ΔH 161.1 - 161.6 = -0.5 kcal/mol